Isomers, calculated (isolated molecules, 298.15 K, from a machine-learned potential, ±0.2 kcal/mol)

C11H16O3:

| isomer | ΔH relative to the lowest isomer listed (kcal/mol) |
| --- | --- |
| C=CO[C@@H](/C=C\C1CCC1)C(=O)OC | 0.1 |
| C=CO[C@@H](/C=C/C1CCC1)C(=O)OC | 0.0 |

C8H7F3O:

| isomer | ΔH relative to the lowest isomer listed (kcal/mol) |
| --- | --- |
| FC(F)(F)O[C@@H]1[C@@H]2C=CC=C[C@@H]21 | 1.1 |
| FC(F)(F)O[C@H]1[C@@H]2C=CC=C[C@@H]21 | 0.0 |

C7H10N2O3:

| isomer | ΔH relative to the lowest isomer listed (kcal/mol) |
| --- | --- |
| N#CCCC(=O)O/N=C\CCO | 1.0 |
| N#CCCC(=O)O/N=C/CCO | 0.0 |

C10H8BrF3:

| isomer | ΔH relative to the lowest isomer listed (kcal/mol) |
| --- | --- |
| C/C(=C/Br)c1ccc(C(F)(F)F)cc1 | 1.1 |
| C/C(=C\Br)c1ccc(C(F)(F)F)cc1 | 0.0 |

C2HF2N3OS:

| isomer | ΔH relative to the lowest isomer listed (kcal/mol) |
| --- | --- |
| FC(F)(S)c1nnno1 | 43.8 |
| OC(F)(F)c1nnsn1 | 0.0 |

C8H12O2S2:

| isomer | ΔH relative to the lowest isomer listed (kcal/mol) |
| --- | --- |
| C=C[C@@H](S/C=C\[S@@](C)=O)[C@H]1CO1 | 2.7 |
| C=C[C@@H](S/C=C\[S@@](C)=O)[C@@H]1CO1 | 2.3 |
| C=C[C@@H](S/C=C/[S@@](C)=O)[C@@H]1CO1 | 0.1 |
| C=C[C@@H](S/C=C/[S@](C)=O)[C@@H]1CO1 | 0.0 |